**Enthalpies of isomers, calculated (isolated molecules, 298.15 K, machine-learned potential, ±0.18 kcal/mol)**

**C5H7NO2**

| isomer | ΔH relative to the lowest isomer listed (kcal/mol) |
| --- | --- |
| C=C[C@H]1C(=O)N[C@H]1O | 0.0 |
| C=C[C@H]1C(=O)N[C@@H]1O | 1.0 |

**C7H8Cl2**

| isomer | ΔH relative to the lowest isomer listed (kcal/mol) |
| --- | --- |
| Cl/C=C/C=C/C=C\CCl | 1.5 |
| Cl/C=C/C=C\C=C\CCl | 1.5 |
| Cl/C=C/C=C\C=C/CCl | 3.1 |
| Cl/C=C/C=C/C=C/CCl | 0.0 |